## Bond lengths and angles, computed (isolated molecules, atoms numbered as in the SMILES, hydrogens last)

### CCN(O)[C@H]1[C@@H](O)C[C@@H]1C=O

bond: length (Å)
C1-C2: 1.513
C2-N3: 1.463
N3-O4: 1.444
N3-C5: 1.448
C5-C6: 1.545
C6-O7: 1.410
C6-C8: 1.542
C8-C9: 1.558
C9-C10: 1.493
C10=O11: 1.209
C9-C5: 1.537
C1-H12: 1.089
C1-H13: 1.087
C1-H14: 1.089
C2-H15: 1.094
C2-H16: 1.090
O4-H17: 0.961
C5-H18: 1.093
C6-H19: 1.088
O7-H20: 0.967
C8-H21: 1.090
C8-H22: 1.085
C9-H23: 1.092
C10-H24: 1.106

angle: value (degrees)
C1-C2-N3: 111.3
C2-N3-O4: 106.3
C2-N3-C5: 112.2
O4-N3-C5: 104.5
N3-C5-C6: 114.0
N3-C5-C9: 117.3
C6-C5-C9: 88.4
C5-C6-O7: 110.8
C5-C6-C8: 88.4
O7-C6-C8: 111.2
C6-C8-C9: 87.8
C8-C9-C10: 116.7
C8-C9-C5: 88.1
C10-C9-C5: 118.8

### CCN(O)CC(=O)c1nnns1

bond: length (Å)
C1-C2: 1.513
C2-N3: 1.459
N3-O4: 1.439
N3-C5: 1.444
C5-C6: 1.507
C6=O7: 1.209
C6-C8: 1.493
C8:N9: 1.310
N9:N10: 1.354
N10:N11: 1.282
N11:S12: 1.670
S12:C8: 1.694
C1-H13: 1.087
C1-H14: 1.088
C1-H15: 1.089
C2-H16: 1.091
C2-H17: 1.097
O4-H18: 0.962
C5-H19: 1.099
C5-H20: 1.092

angle: value (degrees)
C1-C2-N3: 111.3
C2-N3-O4: 105.5
C2-N3-C5: 110.8
O4-N3-C5: 105.8
N3-C5-C6: 111.0
C5-C6-O7: 124.9
C5-C6-C8: 115.9
O7-C6-C8: 119.3
C6-C8-N9: 123.8
C6-C8-S12: 124.1
N9-C8-S12: 112.1
C8-N9-N10: 111.1
N9-N10-N11: 115.3
N10-N11-S12: 111.7

### CCN(O)c1ccnc(Cl)n1

bond: length (Å)
C1-C2: 1.518
C2-N3: 1.461
N3-O4: 1.412
N3-C5: 1.379
C5:C6: 1.401
C6:C7: 1.377
C7:N8: 1.343
N8:C9: 1.319
C9-Cl10: 1.729
C9:N11: 1.323
N11:C5: 1.336
C1-H12: 1.088
C1-H13: 1.089
C1-H14: 1.089
C2-H15: 1.088
C2-H16: 1.086
O4-H17: 0.962
C6-H18: 1.076
C7-H19: 1.082

angle: value (degrees)
C1-C2-N3: 113.3
C2-N3-O4: 111.2
C2-N3-C5: 119.2
O4-N3-C5: 111.9
N3-C5-C6: 122.6
N3-C5-N11: 115.8
C6-C5-N11: 121.5
C5-C6-C7: 116.0
C6-C7-N8: 123.7
C7-N8-C9: 114.0
N8-C9-Cl10: 115.9
N8-C9-N11: 129.1
Cl10-C9-N11: 115.0
C9-N11-C5: 115.7

### CCN(O)c1nc([C@H](CCc2cnno2)B(O)O)ns1

bond: length (Å)
C1-C2: 1.518
C2-N3: 1.465
N3-O4: 1.418
N3-C5: 1.374
C5:N6: 1.309
N6:C7: 1.380
C7-C8: 1.500
C8-C9: 1.529
C9-C10: 1.530
C10-C11: 1.484
C11:C12: 1.356
C12:N13: 1.375
N13:N14: 1.253
N14:O15: 1.435
C8-B16: 1.599
B16-O17: 1.356
B16-O18: 1.363
C7:N19: 1.308
N19:S20: 1.659
S20:C5: 1.716
O15:C11: 1.335
C1-H21: 1.087
C1-H22: 1.089
C1-H23: 1.088
C2-H24: 1.088
C2-H25: 1.088
O4-H26: 0.962
C8-H27: 1.100
C9-H28: 1.090
C9-H29: 1.090
C10-H30: 1.092
C10-H31: 1.087
C12-H32: 1.073
O17-H33: 0.969
O18-H34: 0.961

angle: value (degrees)
C1-C2-N3: 113.4
C2-N3-O4: 111.1
C2-N3-C5: 117.1
O4-N3-C5: 109.1
N3-C5-N6: 124.0
N3-C5-S20: 123.3
N6-C5-S20: 112.6
C5-N6-C7: 108.2
N6-C7-C8: 118.5
N6-C7-N19: 119.0
C8-C7-N19: 122.5
C7-C8-C9: 112.4
C7-C8-B16: 109.9
C9-C8-B16: 115.3

### CCN(OC(=O)OC)c1nncnc1N

bond: length (Å)
C1-C2: 1.514
C2-N3: 1.465
N3-O4: 1.454
O4-C5: 1.349
C5=O6: 1.201
C5-O7: 1.324
O7-C8: 1.435
N3-C9: 1.420
C9:N10: 1.306
N10:N11: 1.347
N11:C12: 1.321
C12:N13: 1.339
N13:C14: 1.324
C14-N15: 1.342
C14:C9: 1.426
C1-H16: 1.089
C1-H17: 1.088
C1-H18: 1.088
C2-H19: 1.088
C2-H20: 1.091
C8-H21: 1.086
C8-H22: 1.083
C8-H23: 1.086
C12-H24: 1.081
N15-H25: 1.009
N15-H26: 1.004

angle: value (degrees)
C1-C2-N3: 110.4
C2-N3-O4: 106.0
C2-N3-C9: 115.2
O4-N3-C9: 105.7
N3-O4-C5: 112.3
O4-C5-O6: 127.2
O4-C5-O7: 106.4
O6-C5-O7: 126.4
C5-O7-C8: 113.9
N3-C9-N10: 119.7
N3-C9-C14: 118.2
N10-C9-C14: 121.9
C9-N10-N11: 119.4
N10-N11-C12: 116.6

### CCN(OC(=O)OC)c1nsc([C@H](N)C(F)F)c1NC(C)=O

bond: length (Å)
C1-C2: 1.520
C2-N3: 1.465
N3-O4: 1.447
O4-C5: 1.348
C5=O6: 1.201
C5-O7: 1.325
O7-C8: 1.434
N3-C9: 1.412
C9:N10: 1.311
N10:S11: 1.644
S11:C12: 1.713
C12-C13: 1.498
C13-N14: 1.458
C13-C15: 1.524
C15-F16: 1.366
C15-F17: 1.355
C12:C18: 1.372
C18-N19: 1.402
N19-C20: 1.369
C20-C21: 1.507
C20=O22: 1.217
C18:C9: 1.428
C1-H23: 1.089
C1-H24: 1.088
C1-H25: 1.086
C2-H26: 1.088
C2-H27: 1.090
C8-H28: 1.087
C8-H29: 1.083
C8-H30: 1.086
C13-H31: 1.094
N14-H32: 1.012
N14-H33: 1.011
C15-H34: 1.083
N19-H35: 1.012
C21-H36: 1.088
C21-H37: 1.086
C21-H38: 1.089

angle: value (degrees)
C1-C2-N3: 116.2
C2-N3-O4: 107.3
C2-N3-C9: 117.0
O4-N3-C9: 107.3
N3-O4-C5: 112.3
O4-C5-O6: 127.4
O4-C5-O7: 106.2
O6-C5-O7: 126.4
C5-O7-C8: 114.1
N3-C9-N10: 122.4
N3-C9-C18: 120.7
N10-C9-C18: 116.6
C9-N10-S11: 109.3
N10-S11-C12: 95.7